Electron affinities of radicals, calculated (gas phase, 298.15 K, machine-learned potential, ±1.9 kJ/mol)

radical	anion	electron affinity (kJ/mol)
[O]N1CCN(C=O)CC1	O=CN1CCN([O-])CC1	99.2
[CH2]C(=O)OC(Cl)C=C	C=CC(Cl)OC([CH2-])=O	224.5
[NH]CCCCCCF	[NH-]CCCCCCF	87.5
O=C([CH]F)CC(F)(F)F	O=C([CH-]F)CC(F)(F)F	213.8
O=C([CH]C(F)(F)F)CF	O=C([CH-]C(F)(F)F)CF	292.3
[C]#CC=CCCN	[C-]#CC=CCCN	311.0
C#CC=CCC[NH]	C#CC=CCC[NH-]	93.8